Calculated positions (bohr), displacements from the relaxed shape (bohr), forces (hartree/bohr, ±0.00018) and work on the way back, half of force times distance (hartree), a distorted molecule. Atoms in the order of the SMILES, hydrogens last

## C=CCN/C=C\[Si](C)(C)C

27
positions, displacements, forces, work
C -3.556 -2.834 -3.957 -0.069 0.078 -0.014 0.0069 0.0573 0.0539 -0.0016
C -1.980 -4.602 -4.218 -0.176 0.161 0.003 0.0940 -0.1163 -0.0218 0.0177
C 0.501 -4.978 -2.870 -0.120 0.009 -0.114 -0.0303 0.0152 0.0997 0.0038
N 0.977 -2.760 -0.916 -0.185 0.184 0.113 0.0500 -0.0991 -0.1617 0.0229
C -0.110 -2.916 1.145 -0.003 -0.096 -0.102 -0.0494 0.0686 0.1439 0.0106
C -0.385 -0.772 2.682 0.066 -0.024 -0.008 0.0004 -0.0631 -0.0314 -0.0009
Si 0.729 2.228 2.053 0.137 -0.287 0.077 -0.0453 0.1062 -0.0255 0.0193
C -0.385 4.733 4.575 0.055 0.122 -0.046 0.0187 -0.0718 0.0219 0.0044
C -0.846 3.790 -1.087 0.008 0.092 -0.047 0.0652 -0.0657 0.0063 0.0029
C 4.049 2.729 1.742 -0.062 0.057 0.086 0.0535 -0.0014 -0.0823 0.0052
H -5.101 -2.867 -5.012 0.088 0.001 0.056 -0.0694 0.0074 -0.0409 0.0042
H -3.244 -1.400 -2.500 -0.026 0.019 0.074 -0.0051 -0.0022 -0.0096 0.0003
H -1.963 -6.375 -5.484 0.183 -0.127 0.108 -0.0228 0.0350 0.0073 0.0039
H 0.524 -6.813 -1.570 -0.078 -0.070 0.098 -0.0022 0.0363 -0.0325 0.0028
H 2.026 -5.016 -4.073 -0.170 0.146 0.005 0.0343 -0.0032 -0.0295 0.0032
H 1.339 -1.257 -1.910 -0.161 0.011 -0.042 0.0042 0.0376 -0.0019 0.0001
H -0.707 -4.672 1.947 0.078 -0.017 0.082 -0.0027 -0.0132 -0.0075 0.0003
H -1.206 -1.185 4.385 0.196 -0.085 -0.086 -0.0203 -0.0065 0.0432 0.0036
H -2.394 4.451 4.839 0.094 -0.099 -0.021 -0.0057 0.0071 0.0008 0.0006
H 0.155 6.609 4.281 0.056 0.041 0.015 0.0045 0.0279 -0.0116 -0.0006
H 0.549 4.122 6.419 0.130 0.092 0.017 -0.0122 0.0083 -0.0176 0.0006
H -0.494 2.340 -2.619 -0.141 -0.210 0.060 -0.0018 0.0174 0.0073 0.0015
H -2.756 3.726 -0.816 0.154 0.012 0.089 -0.0522 0.0114 0.0061 0.0037
H 0.014 5.529 -1.640 0.243 -0.096 -0.213 -0.0006 0.0128 -0.0007 0.0006
H 4.831 2.234 3.508 -0.195 0.166 0.107 0.0226 -0.0086 0.0168 0.0020
H 4.642 4.746 1.199 -0.094 0.153 -0.041 -0.0132 -0.0292 0.0115 0.0018
H 4.952 1.428 -0.063 0.151 -0.015 -0.212 -0.0210 0.0316 0.0559 0.0077

Sum of the work: 0.1206 hartree. Energy above the relaxed shape: 0.1215 hartree